## Bonds broken and formed (calculated, gas phase, 298.15 K, bond dissociation enthalpies in kcal/mol, machine-learned potential, ±0.5 kcal/mol)

O=S(=O)(CCl)NCS + chloromethane, CCl -> methane, C + O=S(=O)(CCl)NC(S)Cl
Broken: H-C in O=S(=O)(CCl)NCS 92.0, C-Cl in chloromethane, CCl 83.6
Formed: H-C in methane, C 104.7, C-Cl in O=S(=O)(CCl)NC(S)Cl 74.5
ΔH = 175.6 - 179.2 = -3.6 kcal/mol

O=S(=O)(CCl)NCc1ccccc1 + hydrogen peroxide, OO -> phenol, Oc1ccccc1 + O=S(=O)(CCl)NCO
Broken: C-C in O=S(=O)(CCl)NCc1ccccc1 99.1, O-O in hydrogen peroxide, OO 50.1
Formed: C-O in phenol, Oc1ccccc1 111.3, C-O in O=S(=O)(CCl)NCO 95.2
ΔH = 149.2 - 206.5 = -57.3 kcal/mol

O=S(=O)(CO)NCCO + ammonia, N -> ethanolamine, NCCO + NS(=O)(=O)CO
Broken: C-N in O=S(=O)(CO)NCCO 92.0, N-H in ammonia, N 107.2
Formed: C-N in ethanolamine, NCCO 88.1, N-H in NS(=O)(=O)CO 107.4
ΔH = 199.2 - 195.5 = 3.7 kcal/mol

O=S(=O)(CO)NCCc1ccccc1 + chlorine, ClCl -> O=S(=O)(CO)NCCl + chloromethylbenzene, ClCc1ccccc1
Broken: C-C in O=S(=O)(CO)NCCc1ccccc1 74.4, Cl-Cl in chlorine, ClCl 57.8
Formed: C-Cl in O=S(=O)(CO)NCCl 80.6, C-Cl in chloromethylbenzene, ClCc1ccccc1 71.6
ΔH = 132.2 - 152.2 = -20.0 kcal/mol

O=S(=O)(CO)NCS + chloromethane, CCl -> CNS(=O)(=O)CO + SCCl
Broken: N-C in O=S(=O)(CO)NCS 83.7, C-Cl in chloromethane, CCl 83.6
Formed: N-C in CNS(=O)(=O)CO 89.4, C-Cl in SCCl 76.0
ΔH = 167.3 - 165.4 = 1.9 kcal/mol